# Bonds broken and formed (computed, isolated molecules, 298.15 K, bond dissociation enthalpies in kJ/mol, ±2 kJ/mol)

CNc1nc(N)n[nH]1 + CCl → CNC + Nc1n[nH]c(Cl)n1: ΔH 49 kJ/mol
  broken: N-C in CNc1nc(N)n[nH]1 456, C-Cl in CCl 350
  formed: N-C in CNC 340, C-Cl in Nc1n[nH]c(Cl)n1 417

CNc1ncc[nH]1 + [H][H] → CN + c1c[nH]cn1: ΔH -25 kJ/mol
  broken: N-C in CNc1ncc[nH]1 445, H-H in [H][H] 435
  formed: N-H in CN 416, C-H in c1c[nH]cn1 489